## Bond strengths (calculated, isolated molecules, 298.15 K, some bonds left out, machine-learned potential, ±2 kJ/mol)

### COC(=O)C=CC1CC1

| bond | radicals formed | bond dissociation enthalpy (kJ/mol) |
| --- | --- | --- |
| C-O | methyl radical ([CH3]) + [O]C(=O)C=CC1CC1 | 364 |
| C-O | methoxy radical (C[O]) + O=[C]C=CC1CC1 | 417 |
| C-C | CO[C]=O + [CH]=CC1CC1 | 445 |
| C-C | [CH]=CC(=O)OC + [CH]1CC1 | 472 |
| C-H | [CH2]OC(=O)C=CC1CC1 + hydrogen atom ([H]) | 413 |
| C-H | COC(=O)[C]=CC1CC1 + hydrogen atom ([H]) | 469 |
| C-H | COC(=O)C=[C]C1CC1 + hydrogen atom ([H]) | 450 |
| C-H | COC(=O)C=C[C]1CC1 + hydrogen atom ([H]) | 389 |
| C-H | COC(=O)C=CC1[CH]C1 + hydrogen atom ([H]) | 449 |

### COC1CC1C=CN

| bond | radicals formed | bond dissociation enthalpy (kJ/mol) |
| --- | --- | --- |
| C-O | methoxy radical (C[O]) + NC=CC1[CH]C1 | 399 |
| C-C | COC1[CH]C1 + [CH]=CN | 470 |
| C-N | [CH]=CC1CC1OC + amino radical ([NH2]) | 429 |
| C-H | [CH2]OC1CC1C=CN + hydrogen atom ([H]) | 405 |
| C-H | CO[C]1CC1C=CN + hydrogen atom ([H]) | 429 |
| C-H | COC1[CH]C1C=CN + hydrogen atom ([H]) | 455 |
| C-H | COC1C[C]1C=CN + hydrogen atom ([H]) | 382 |
| C-H | COC1CC1[C]=CN + hydrogen atom ([H]) | 457 |
| C-H | COC1CC1C=[C]N + hydrogen atom ([H]) | 450 |
| N-H | COC1CC1C=C[NH] + hydrogen atom ([H]) | 355 |

### COC1CC1C=Cc1ccc(Cl)cc1

| bond | radicals formed | bond dissociation enthalpy (kJ/mol) |
| --- | --- | --- |
| C-O | methoxy radical (C[O]) + Clc1ccc(C=CC2[CH]C2)cc1 | 398 |
| C-C | COC1[CH]C1 + [CH]=Cc1ccc(Cl)cc1 | 468 |
| C-C | [CH]=CC1CC1OC + Clc1cc[c]cc1 | 495 |
| C-Cl | COC1CC1C=Cc1cc[c]cc1 + chlorine atom ([Cl]) | 407 |
| C-H | [CH2]OC1CC1C=Cc1ccc(Cl)cc1 + hydrogen atom ([H]) | 407 |
| C-H | CO[C]1CC1C=Cc1ccc(Cl)cc1 + hydrogen atom ([H]) | 426 |
| C-H | COC1[CH]C1C=Cc1ccc(Cl)cc1 + hydrogen atom ([H]) | 452 |
| C-H | COC1C[C]1C=Cc1ccc(Cl)cc1 + hydrogen atom ([H]) | 387 |
| C-H | COC1CC1[C]=Cc1ccc(Cl)cc1 + hydrogen atom ([H]) | 454 |
| C-H | COC1CC1C=[C]c1ccc(Cl)cc1 + hydrogen atom ([H]) | 439 |
| C-H | COC1CC1C=Cc1[c]cc(Cl)cc1 + hydrogen atom ([H]) | 470 |
| C-H | COC1CC1C=Cc1c[c]c(Cl)cc1 + hydrogen atom ([H]) | 478 |

### COC=CC1CC1CC#N

| bond | radicals formed | bond dissociation enthalpy (kJ/mol) |
| --- | --- | --- |
| C-O | methyl radical ([CH3]) + N#CCC1CC1C=C[O] | 245 |
| C-O | methoxy radical (C[O]) + [CH]=CC1CC1CC#N | 422 |
| C-C | [CH]=COC + N#CCC1[CH]C1 | 466 |
| C-C | COC=CC1[CH]C1 + [CH2]C#N | 389 |
| C-C | [CH2]C1CC1C=COC + [C]#N | 494 |
| C-H | [CH2]OC=CC1CC1CC#N + hydrogen atom ([H]) | 412 |
| C-H | CO[C]=CC1CC1CC#N + hydrogen atom ([H]) | 464 |
| C-H | COC=[C]C1CC1CC#N + hydrogen atom ([H]) | 453 |
| C-H | COC=C[C]1CC1CC#N + hydrogen atom ([H]) | 400 |
| C-H | COC=CC1[CH]C1CC#N + hydrogen atom ([H]) | 455 |
| C-H | COC=CC1C[C]1CC#N + hydrogen atom ([H]) | 450 |
| C-H | COC=CC1CC1[CH]C#N + hydrogen atom ([H]) | 373 |

### COC=CC1CC1CF

| bond | radicals formed | bond dissociation enthalpy (kJ/mol) |
| --- | --- | --- |
| C-O | methyl radical ([CH3]) + [O]C=CC1CC1CF | 246 |
| C-O | methoxy radical (C[O]) + [CH]=CC1CC1CF | 423 |
| C-C | [CH]=COC + FCC1[CH]C1 | 465 |
| C-C | COC=CC1[CH]C1 + [CH2]F | 424 |
| C-F | [CH2]C1CC1C=COC + fluorine atom ([F]) | 460 |
| C-H | [CH2]OC=CC1CC1CF + hydrogen atom ([H]) | 412 |
| C-H | CO[C]=CC1CC1CF + hydrogen atom ([H]) | 457 |
| C-H | COC=[C]C1CC1CF + hydrogen atom ([H]) | 453 |
| C-H | COC=C[C]1CC1CF + hydrogen atom ([H]) | 400 |
| C-H | COC=CC1[CH]C1CF + hydrogen atom ([H]) | 456 |
| C-H | COC=CC1C[C]1CF + hydrogen atom ([H]) | 450 |
| C-H | COC=CC1CC1[CH]F + hydrogen atom ([H]) | 411 |

### COC=CC1CC1c1ccccc1

| bond | radicals formed | bond dissociation enthalpy (kJ/mol) |
| --- | --- | --- |
| C-O | methyl radical ([CH3]) + [O]C=CC1CC1c1ccccc1 | 245 |
| C-O | methoxy radical (C[O]) + [CH]=CC1CC1c1ccccc1 | 422 |
| C-C | [CH]=COC + [CH]1CC1c1ccccc1 | 461 |
| C-C | COC=CC1[CH]C1 + phenyl radical ([c]1ccccc1) | 472 |
| C-H | [CH2]OC=CC1CC1c1ccccc1 + hydrogen atom ([H]) | 410 |
| C-H | CO[C]=CC1CC1c1ccccc1 + hydrogen atom ([H]) | 458 |
| C-H | COC=[C]C1CC1c1ccccc1 + hydrogen atom ([H]) | 449 |
| C-H | COC=C[C]1CC1c1ccccc1 + hydrogen atom ([H]) | 397 |
| C-H | COC=CC1[CH]C1c1ccccc1 + hydrogen atom ([H]) | 453 |
| C-H | COC=CC1C[C]1c1ccccc1 + hydrogen atom ([H]) | 405 |
| C-H | COC=CC1CC1c1[c]cccc1 + hydrogen atom ([H]) | 468 |
| C-H | COC=CC1CC1c1c[c]ccc1 + hydrogen atom ([H]) | 470 |
| C-H | COC=CC1CC1c1cc[c]cc1 + hydrogen atom ([H]) | 472 |

### COCC1CC1C=CBr

| bond | radicals formed | bond dissociation enthalpy (kJ/mol) |
| --- | --- | --- |
| C-O | methyl radical ([CH3]) + [O]CC1CC1C=CBr | 353 |
| C-O | methoxy radical (C[O]) + [CH2]C1CC1C=CBr | 351 |
| C-C | [CH2]OC + BrC=CC1[CH]C1 | 403 |
| C-C | COCC1[CH]C1 + [CH]=CBr | 465 |
| C-Br | [CH]=CC1CC1COC + bromine atom ([Br]) | 348 |
| C-H | [CH2]OCC1CC1C=CBr + hydrogen atom ([H]) | 411 |
| C-H | CO[CH]C1CC1C=CBr + hydrogen atom ([H]) | 393 |
| C-H | COC[C]1CC1C=CBr + hydrogen atom ([H]) | 450 |
| C-H | COCC1[CH]C1C=CBr + hydrogen atom ([H]) | 463 |
| C-H | COCC1C[C]1C=CBr + hydrogen atom ([H]) | 399 |
| C-H | COCC1CC1[C]=CBr + hydrogen atom ([H]) | 442 |
| C-H | COCC1CC1C=[C]Br + hydrogen atom ([H]) | 463 |

### COCC1CC1C=CC=O

| bond | radicals formed | bond dissociation enthalpy (kJ/mol) |
| --- | --- | --- |
| C-O | methyl radical ([CH3]) + [O]CC1CC1C=CC=O | 353 |
| C-O | methoxy radical (C[O]) + [CH2]C1CC1C=CC=O | 350 |
| C-C | [CH2]OC + O=CC=CC1[CH]C1 | 403 |
| C-C | COCC1[CH]C1 + [CH]=CC=O | 478 |
| C-C | [CH]=CC1CC1COC + formyl radical ([CH]=O) | 422 |
| C-H | [CH2]OCC1CC1C=CC=O + hydrogen atom ([H]) | 410 |
| C-H | CO[CH]C1CC1C=CC=O + hydrogen atom ([H]) | 391 |
| C-H | COC[C]1CC1C=CC=O + hydrogen atom ([H]) | 449 |
| C-H | COCC1[CH]C1C=CC=O + hydrogen atom ([H]) | 467 |
| C-H | COCC1C[C]1C=CC=O + hydrogen atom ([H]) | 393 |
| C-H | COCC1CC1[C]=CC=O + hydrogen atom ([H]) | 455 |
| C-H | COCC1CC1C=[C]C=O + hydrogen atom ([H]) | 478 |
| C-H | COCC1CC1C=C[C]=O + hydrogen atom ([H]) | 382 |